Calculated tautomeric equilibria (gas phase, 298.15 K, from a machine-learned potential, ±0.03 eV)

{"tautomer_a": "OCC=CC1=CC=CC(=S)C1", "tautomer_b": "OCC=Cc1cccc(S)c1", "delta_h_a_to_b_ev": -0.938, "delta_g_a_to_b_ev": -0.950}
{"tautomer_a": "O=C1C=CC=C(C=CCCO)C1", "tautomer_b": "OCCC=Cc1cccc(O)c1", "delta_h_a_to_b_ev": -0.705, "delta_g_a_to_b_ev": -0.664}
{"tautomer_a": "O=C1C=CC=C(C=CCC(F)(F)F)C1", "tautomer_b": "Oc1cccc(C=CCC(F)(F)F)c1", "delta_h_a_to_b_ev": -0.656, "delta_g_a_to_b_ev": -0.634}
{"tautomer_a": "O=C1C=CC=C(C=CCC2CC2)C1", "tautomer_b": "Oc1cccc(C=CCC2CC2)c1", "delta_h_a_to_b_ev": -0.631, "delta_g_a_to_b_ev": -0.613}
{"tautomer_a": "O=C1C=CC=C(C=CCCc2ccccc2)C1", "tautomer_b": "Oc1cccc(C=CCCc2ccccc2)c1", "delta_h_a_to_b_ev": -0.673, "delta_g_a_to_b_ev": -0.613}
{"tautomer_a": "S=C1C=CC=C(C=CCC2CC2)C1", "tautomer_b": "Sc1cccc(C=CCC2CC2)c1", "delta_h_a_to_b_ev": -0.916, "delta_g_a_to_b_ev": -0.931}
{"tautomer_a": "C#CCC=Cc1cccc(C(=N)O)c1", "tautomer_b": "C#CCC=Cc1cccc(C(N)=O)c1", "delta_h_a_to_b_ev": -0.496, "delta_g_a_to_b_ev": -0.507}
{"tautomer_a": "C#CCc1cccc(CC=CC(C)=O)c1", "tautomer_b": "C#CCc1cccc(C=CCC(C)=O)c1", "delta_h_a_to_b_ev": -0.031, "delta_g_a_to_b_ev": -0.055}
{"tautomer_a": "C#CCc1cccc(CC=CC(=C)O)c1", "tautomer_b": "C#CCc1cccc(C=CCC(C)=O)c1", "delta_h_a_to_b_ev": -0.472, "delta_g_a_to_b_ev": -0.517}
{"tautomer_a": "C#CCc1cccc(C=CC=C(C)O)c1", "tautomer_b": "C#CCc1cccc(C=CCC(C)=O)c1", "delta_h_a_to_b_ev": -0.235, "delta_g_a_to_b_ev": -0.253}
{"tautomer_a": "C#CCc1cccc(C=CCC(=C)O)c1", "tautomer_b": "C#CCc1cccc(C=CCC(C)=O)c1", "delta_h_a_to_b_ev": -0.503, "delta_g_a_to_b_ev": -0.533}